Calculated reaction energies (isolated molecules, 298.15 K, machine-learned potential, ±3 kJ/mol)

reaction: ΔH (kJ/mol)
FC(F)(F)C1C=CC([SiH3])C(Br)C1 → FC(F)(F)C1C=CC([SiH3])C=C1 + hydrogen bromide, Br: 64
FC(F)(F)C1C=CC(c2ccco2)CC1 → FC(F)(F)C1C=CC(c2ccco2)C=C1 + hydrogen, [H][H]: 123